# Vibrations (computed, isolated molecules, harmonic)

## C#C[C@@]1(C(F)F)C[C@H](OCC)C[C@H]1N(Cc1cnsn1)C(=O)OC, C15H19F2N3O3S

Harmonic vibrations (cm^-1): 21, 28, 28, 37, 46, 50, 62, 78, 84, 108, 122, 127, 134, 152, 168, 179, 200, 205, 226, 241, 259, 281, 299, 323, 329, 378, 400, 414, 437, 453, 482, 496, 527, 532, 585, 614, 629, 649, 660, 673, 688, 714, 737, 744, 785, 792, 813, 824, 840, 854, 878, 891, 892, 945, 946, 983, 987, 1008, 1024, 1039, 1076, 1090, 1111, 1117, 1139, 1146, 1164, 1166, 1184, 1190, 1190, 1215, 1225, 1242, 1253, 1265, 1285, 1310, 1318, 1333, 1341, 1351, 1371, 1377, 1379, 1382, 1391, 1408, 1414, 1424, 1443, 1452, 1478, 1483, 1491, 1493, 1496, 1506, 1509, 1515, 1531, 1535, 1763, 2170, 2988, 3016, 3036, 3050, 3063, 3068, 3085, 3101, 3117, 3131, 3131, 3137, 3141, 3148, 3150, 3153, 3178, 3228, 3458
Zero-point energy: 886.4 kJ/mol
Entropy at 298.15 K (vibrations below 60 cm^-1 counted as 60): 696.8 J/(mol K)
Rotational constants (GHz): 0.284, 0.163, 0.132

## N#C/C=C/OC[N+](=O)[O-], C4H4N2O3

Harmonic vibrations (cm^-1): 37, 75, 122, 164, 201, 301, 342, 455, 507, 532, 573, 622, 725, 808, 911, 969, 1045, 1055, 1121, 1241, 1295, 1323, 1368, 1380, 1404, 1497, 1642, 1688, 2284, 3100, 3185, 3211, 3237
Zero-point energy: 229.8 kJ/mol
Entropy at 298.15 K (vibrations below 60 cm^-1 counted as 60): 387.3 J/(mol K)
Rotational constants (GHz): 3.392, 0.892, 0.803

## N#C/C=C\OC[N+](=O)[O-], C4H4N2O3

Harmonic vibrations (cm^-1): 32, 46, 104, 115, 286, 314, 331, 376, 519, 568, 581, 699, 738, 783, 909, 923, 928, 1055, 1127, 1220, 1260, 1325, 1375, 1405, 1430, 1497, 1640, 1705, 2282, 3082, 3195, 3196, 3238
Zero-point energy: 229.0 kJ/mol
Entropy at 298.15 K (vibrations below 60 cm^-1 counted as 60): 390.5 J/(mol K)
Rotational constants (GHz): 4.810, 0.757, 0.749

## CC(C)[C@@H]1CCN(Cc2ccccc2)C1, C14H21N

Harmonic vibrations (cm^-1): 22, 36, 57, 72, 110, 144, 190, 219, 231, 251, 309, 320, 343, 352, 385, 411, 439, 454, 480, 586, 626, 628, 652, 711, 755, 792, 835, 862, 870, 904, 918, 931, 934, 970, 983, 990, 992, 1003, 1006, 1019, 1032, 1049, 1058, 1091, 1101, 1159, 1167, 1171, 1173, 1190, 1195, 1202, 1232, 1237, 1251, 1262, 1296, 1307, 1320, 1328, 1334, 1350, 1356, 1366, 1380, 1403, 1406, 1413, 1421, 1486, 1494, 1495, 1498, 1500, 1507, 1512, 1518, 1526, 1533, 1634, 1655, 2887, 2918, 2922, 2998, 3026, 3028, 3034, 3045, 3060, 3082, 3097, 3100, 3102, 3112, 3113, 3114, 3170, 3179, 3188, 3196, 3206
Zero-point energy: 849.2 kJ/mol
Entropy at 298.15 K (vibrations below 60 cm^-1 counted as 60): 503.3 J/(mol K)
Rotational constants (GHz): 1.158, 0.293, 0.263

## N#CC[P@@]([C@@H](C(=O)O)S(=O)(=O)c1cccnc1)[C@H]1OC[C@@H]1B(O)O, C12H14BN2O7PS

Harmonic vibrations (cm^-1): 18, 26, 36, 39, 46, 50, 61, 75, 84, 99, 120, 135, 151, 167, 168, 185, 204, 218, 227, 261, 278, 295, 315, 335, 356, 362, 398, 403, 416, 454, 480, 501, 518, 557, 564, 608, 619, 626, 658, 666, 696, 700, 714, 723, 753, 770, 813, 822, 835, 862, 875, 949, 955, 958, 965, 982, 990, 1004, 1016, 1024, 1030, 1037, 1052, 1079, 1117, 1123, 1134, 1142, 1144, 1163, 1177, 1179, 1193, 1221, 1230, 1256, 1260, 1269, 1275, 1308, 1355, 1360, 1378, 1387, 1391, 1449, 1451, 1467, 1502, 1535, 1616, 1621, 1802, 2292, 3028, 3037, 3072, 3077, 3079, 3099, 3130, 3184, 3189, 3211, 3224, 3751, 3774, 3903
Zero-point energy: 717.4 kJ/mol
Entropy at 298.15 K (vibrations below 60 cm^-1 counted as 60): 693.3 J/(mol K)
Rotational constants (GHz): 0.296, 0.177, 0.134

## N#CC[P@@]([C@@H](C(=O)O)S(=O)(=O)c1cccnc1)[C@H]1OC[C@H]1B(O)O, C12H14BN2O7PS

Harmonic vibrations (cm^-1): 27, 33, 42, 50, 55, 65, 74, 81, 105, 113, 116, 126, 134, 158, 180, 196, 200, 219, 224, 265, 289, 311, 323, 340, 354, 373, 398, 404, 416, 453, 474, 511, 541, 553, 574, 597, 623, 639, 651, 661, 678, 709, 714, 721, 754, 756, 787, 819, 827, 853, 868, 940, 948, 949, 956, 962, 992, 1014, 1016, 1025, 1038, 1052, 1056, 1066, 1093, 1119, 1139, 1157, 1171, 1186, 1189, 1189, 1211, 1221, 1239, 1251, 1263, 1268, 1269, 1292, 1350, 1358, 1372, 1390, 1412, 1436, 1446, 1449, 1502, 1533, 1617, 1622, 1803, 2290, 3054, 3072, 3072, 3086, 3088, 3132, 3134, 3184, 3189, 3210, 3222, 3742, 3784, 3848
Zero-point energy: 718.4 kJ/mol
Entropy at 298.15 K (vibrations below 60 cm^-1 counted as 60): 687.3 J/(mol K)
Rotational constants (GHz): 0.356, 0.168, 0.134